Proton affinities, computed (gas phase, 298.15 K, machine-learned potential, ±2 kJ/mol)

**CC(C)C1C=C1S(C)(=O)=O**

ion formed: atom | proton affinity (kJ/mol)
- CC(C)C1C=C1S(C)(=O)=[OH+]: O | 815

**CC1=CC1CC#N**

- CC1=CC1CC#[NH+]: N | 816

**CC1C=C1c1ccc(C#N)cc1**

- CC1C=C1c1ccc(C#[NH+])cc1: N | 823